**Bonds broken and formed, computed (isolated molecules, 298.15 K, bond dissociation enthalpies in kJ/mol, ±1.9 kJ/mol)**

CC=CCNC(C)=O + [H][H] -> C + C=CCNC(C)=O; broken C-C in CC=CCNC(C)=O 425, H-H in [H][H] 435; formed C-H in C 438, C-H in C=CCNC(C)=O 465; ΔH 860 - 903 = -43 kJ/mol